# Calculated geometry (isolated molecules, Å, at the energy minimum)

## CN(C)[C@H](CCO)[C@H]1CCCCN1, C10H22N2O

35
CN(C)[C@H](CCO)[C@H]1CCCCN1
C -0.035 0.286 -0.498
H 0.884 -1.088 3.312
H 2.048 2.017 1.890
H -2.077 2.519 -0.305
H 1.905 -0.620 -0.270
H 0.564 -2.207 -3.427
C 2.001 0.949 2.095
H -2.468 -0.021 -0.547
C -1.602 1.190 1.326
H -1.390 -2.465 -1.871
H 2.348 0.787 3.117
C 0.505 -0.912 2.305
H 2.459 -0.722 -2.677
O -3.080 0.734 -0.588
H 1.078 -2.573 -1.785
H 2.704 0.438 1.424
H -1.317 -0.856 -2.574
H -0.541 -1.214 2.288
H 0.249 2.006 0.677
H -1.567 1.880 2.169
H -2.006 0.250 1.707
H 1.012 0.194 -3.069
C 1.432 -0.530 -2.364
C 1.405 0.065 -0.959
C 0.606 -1.810 -2.411
H -3.420 2.186 0.783
H -0.506 0.960 -1.225
C -2.568 1.728 0.279
H 1.073 -1.571 1.627
C -0.150 1.004 0.863
C -0.804 -1.546 -1.899
N -0.837 -0.945 -0.562
H -0.490 -1.617 0.111
H 1.954 1.009 -0.930
N 0.631 0.493 1.991

Rotational constants (GHz): 0.849, 0.718, 0.478

## CN(C)[C@](CCOC(=O)[C@H]1OOC[C@H]1O)(B(O)O)c1ccn[nH]1, C12H20BN3O7

43
CN(C)[C@](CCOC(=O)[C@H]1OOC[C@H]1O)(B(O)O)c1ccn[nH]1
H -0.903 0.290 -2.515
C -1.484 4.034 1.753
C 2.285 2.360 -0.055
O -0.920 -1.811 -2.902
H 3.372 2.389 -0.015
H 1.997 0.552 2.726
O -0.832 0.878 -1.754
C 0.020 -2.863 -3.080
C -0.119 -0.111 1.484
H 1.870 -0.381 -0.762
H 0.713 -3.864 -0.103
N -1.084 3.024 -0.053
H 1.002 -2.399 -3.116
N -1.719 4.095 0.446
H -0.209 -3.409 -3.995
C -1.540 -0.582 1.245
H -1.880 4.796 2.401
H 1.872 2.322 2.577
H -0.384 2.609 3.069
H -1.196 2.775 -1.022
N 1.810 1.232 0.741
C -1.358 -2.582 0.025
H -0.079 0.227 2.521
C 2.264 1.409 2.113
C -0.465 2.267 0.885
H -2.182 -4.122 -1.160
H -2.226 0.256 1.146
O -1.662 -1.297 -0.007
O -0.998 -3.201 1.002
O 1.171 -0.323 -1.428
B 0.207 0.509 -0.958
H 0.564 -0.957 1.392
C -0.711 2.908 2.090
C -1.505 -3.283 -1.313
C 0.341 1.036 0.557
O -2.070 -2.510 -2.347
H 1.988 2.241 -1.097
H -1.864 -1.237 2.049
H 3.351 1.480 2.101
H -0.166 -4.804 -2.129
O 0.953 -3.519 -0.970
C -0.120 -3.751 -1.847
H 1.896 3.320 0.307

Rotational constants (GHz): 0.486, 0.178, 0.174